Effects of one substituent, calculated (gas phase, 298.15 K, from a machine-learned potential, ±0.02 eV)

Bond dissociation enthalpy:

| substituent | molecule | product | bond dissociation enthalpy (eV) |
| --- | --- | --- | --- |
| cyano | N#CCCCCC[N+](=O)[O-] | [CH2]CCCC#N + [CH2][N+](=O)[O-] | 3.920 |
| nitro | O=[N+]([O-])CCCCC[N+](=O)[O-] | [CH2][N+](=O)[O-] + [CH2]CCC[N+](=O)[O-] | 3.925 |
| trifluoromethyl | O=[N+]([O-])CCCCCC(F)(F)F | [CH2][N+](=O)[O-] + [CH2]CCCC(F)(F)F | 3.927 |
| chloro | O=[N+]([O-])CCCCCCl | [CH2][N+](=O)[O-] + [CH2]CCCCl | 3.929 |
| bromo | O=[N+]([O-])CCCCCBr | [CH2][N+](=O)[O-] + [CH2]CCCBr | 3.933 |
| mercapto | O=[N+]([O-])CCCCCS | [CH2][N+](=O)[O-] + [CH2]CCCS | 3.935 |
| fluoro | O=[N+]([O-])CCCCCF | [CH2][N+](=O)[O-] + [CH2]CCCF | 3.939 |
| ethyl | CCCCCCC[N+](=O)[O-] | [CH2]CCCCC + [CH2][N+](=O)[O-] | 3.940 |
| acetoxy | CC(=O)OCCCCC[N+](=O)[O-] | [CH2]CCCOC(C)=O + [CH2][N+](=O)[O-] | 3.942 |
| hydroxymethyl | O=[N+]([O-])CCCCCCO | [CH2][N+](=O)[O-] + [CH2]CCCCO | 3.945 |
| H | CCCCC[N+](=O)[O-] | [CH2]CCC + [CH2][N+](=O)[O-] | 3.946 |
| aminomethyl | NCCCCCC[N+](=O)[O-] | [CH2]CCCCN + [CH2][N+](=O)[O-] | 3.949 |
| methyl | CCCCCC[N+](=O)[O-] | [CH2]CCCC + [CH2][N+](=O)[O-] | 3.949 |
| isopropyl | CC(C)CCCCC[N+](=O)[O-] | [CH2]CCCC(C)C + [CH2][N+](=O)[O-] | 3.950 |
| tert-butyl | CC(C)(C)CCCCC[N+](=O)[O-] | [CH2]CCCC(C)(C)C + [CH2][N+](=O)[O-] | 3.950 |
| vinyl | C=CCCCCC[N+](=O)[O-] | [CH2]CCCC=C + [CH2][N+](=O)[O-] | 3.951 |
| methylsulfonyl | CS(=O)(=O)CCCCC[N+](=O)[O-] | [CH2]CCCS(C)(=O)=O + [CH2][N+](=O)[O-] | 3.954 |
| carboxy | O=C(O)CCCCC[N+](=O)[O-] | [CH2]CCCC(=O)O + [CH2][N+](=O)[O-] | 3.956 |
| dimethylamino | CN(C)CCCCC[N+](=O)[O-] | [CH2]CCCN(C)C + [CH2][N+](=O)[O-] | 3.964 |
| carbamoyl | NC(=O)CCCCC[N+](=O)[O-] | [CH2]CCCC(N)=O + [CH2][N+](=O)[O-] | 3.979 |

| substituent | molecule | product | bond dissociation enthalpy (eV) |
| --- | --- | --- | --- |
| isopropyl | C#CCCC(CN)C(C)C | C#CCCC([CH2])C(C)C + [NH2] | 3.686 |
| H | C#CCCCCN | C#CCCC[CH2] + [NH2] | 3.710 |
| chloromethyl | C#CCCC(CN)CCl | C#CCCC([CH2])CCl + [NH2] | 3.719 |
| 4-cyanophenyl | C#CCCC(CN)c1ccc(C#N)cc1 | C#CCCC([CH2])c1ccc(C#N)cc1 + [NH2] | 3.732 |
| isopropenyl | C#CCCC(CN)C(=C)C | C#CCCC([CH2])C(=C)C + [NH2] | 3.737 |
| phenoxy | C#CCCC(CN)Oc1ccccc1 | C#CCCC([CH2])Oc1ccccc1 + [NH2] | 3.740 |
| propynyl | C#CCCC(C#CC)CN | C#CCCC([CH2])C#CC + [NH2] | 3.778 |
| 2-hydroxyethyl | C#CCCC(CN)CCO | C#CCCC([CH2])CCO + [NH2] | 3.801 |
| hydroxy | C#CCCC(O)CN | C#CCCC([CH2])O + [NH2] | 3.839 |

Deprotonation enthalpy:

| substituent | molecule | product | deprotonation enthalpy (eV) |
| --- | --- | --- | --- |
| bromo | COCCC(=O)OCBr | COC[CH-]C(=O)OCBr | 15.218 |
| cyano | COCCC(=O)OCC#N | COC[CH-]C(=O)OCC#N | 15.246 |
| 4-(trifluoromethyl)phenyl | COCCC(=O)OCc1ccc(C(F)(F)F)cc1 | COC[CH-]C(=O)OCc1ccc(C(F)(F)F)cc1 | 15.386 |
| dihydroxyboryl | COCCC(=O)OCB(O)O | COC[CH-]C(=O)OCB(O)O | 15.571 |
| dimethylphosphino | COCCC(=O)OCP(C)C | COC[CH-]C(=O)OCP(C)C | 15.582 |
| isopropenyl | C=C(C)COC(=O)CCOC | C=C(C)COC(=O)[CH-]COC | 15.627 |
| 4-aminophenyl | COCCC(=O)OCc1ccc(N)cc1 | COC[CH-]C(=O)OCc1ccc(N)cc1 | 15.678 |
| H | COCCC(=O)OC | COC[CH-]C(=O)OC | 15.795 |